## Geometry (computed, isolated molecules, Å, at the energy minimum)

45
C15H27NOS
C 0.296 2.123 -1.109
C 0.523 -2.350 2.121
H -1.253 3.951 2.512
H 0.069 1.376 -3.096
H 0.772 -0.681 -0.086
C 0.381 0.992 -2.124
H -2.021 -1.898 -0.246
C -0.252 -0.924 -4.458
H -1.517 -0.019 -1.955
H 2.424 -3.343 1.829
H -1.520 2.204 2.649
H 0.059 -3.738 3.713
C -0.458 -0.235 -1.771
H 1.429 2.847 0.428
S -0.010 -1.647 -2.827
C -0.884 0.516 0.553
H 0.135 2.843 2.537
H 1.573 -3.007 0.324
H -0.523 -2.740 -0.542
C -0.324 1.868 0.209
H 1.048 5.366 -2.113
H -0.681 3.675 -2.293
H 0.497 -0.171 -4.688
H -1.970 0.548 0.420
C 0.212 3.478 -1.711
C -0.895 2.976 2.198
O -0.973 2.954 0.782
C 1.439 -3.304 1.363
H -1.509 -1.655 2.130
C -0.888 -2.328 1.533
H -0.162 -1.739 -5.172
N 1.139 1.929 0.103
H 1.455 -2.714 4.047
C 0.463 -2.731 3.596
H -1.250 -0.494 -4.543
C -0.300 -0.614 -0.294
H 1.024 -4.315 1.373
H 1.429 0.696 -2.212
H -0.689 0.318 1.609
H -0.177 -2.047 4.155
C 1.161 4.408 -1.627
H 2.077 4.238 -1.076
C -0.970 -1.944 0.055
H -1.325 -3.324 1.653
H 0.947 -1.343 2.051
SMILES: C=C[C@]12C[C@@H](SC)[C@H](CCC(C)C)C[C@@]1(OC)N2